**Calculated enthalpies of isomers (isolated molecules, 298.15 K, ±0.2 kcal/mol)**

C6H11FO2

isomer,relative enthalpy (kcal/mol)
C=C[C@@H](O)[C@@H](O)CCF,0.0
C=C[C@@H](O)[C@H](O)CCF,0.0

C9H12ClF4NO

isomer,relative enthalpy (kcal/mol)
C[C@@]1(C(=O)NC(F)(F)Cl)CC[C@@H](C(F)F)C1,0.0
C[C@@]1(C(=O)NC(F)(F)Cl)CC[C@H](C(F)F)C1,0.6

C6H5F2N

isomer,relative enthalpy (kcal/mol)
C#C/N=C/C=C/C(F)F,0.0
C#C/N=C\C=C\C(F)F,1.0
C#C/N=C/C=C\C(F)F,3.2
C#C/N=C\C=C/C(F)F,3.5

C13H23FO3

isomer,relative enthalpy (kcal/mol)
CO[C@@]1(F)[C@H](CCO)C[C@@H]2COC[C@@]21C(C)C,0.0
CO[C@@]1(F)[C@@H](CCO)C[C@H]2COC[C@]21C(C)C,0.1
CO[C@@]1(F)[C@@H](CCO)C[C@@H]2COC[C@@]21C(C)C,0.8
CO[C@@]1(F)[C@@H](CCO)C[C@H]2COC[C@@]21C(C)C,18.2

C8H12O2

isomer,relative enthalpy (kcal/mol)
C=CC[C@@H](O)/C=C/C(C)=O,0.0
C=CC[C@@H](O)/C=C\C(C)=O,0.9

C16H19NO

isomer,relative enthalpy (kcal/mol)
C=C[C@@H](O/C=C/C(C)(C)C)c1ccc(C#N)cc1,0.0
C=C[C@@H](O/C=C\C(C)(C)C)c1ccc(C#N)cc1,1.3